Computed conformers (isolated molecules, atoms numbered as in the SMILES, hydrogens last, from a machine-learned potential, ±0.1 kcal/mol)

COc1ncnnc1C(=O)N(c1nc[nH]n1)[Si](C)(C)C:

conformer: shape, energy above the lowest (kcal/mol)
1: C1-O2-C3-N4 0°; N7-C8-C9-O10 -113°; C8-C9-N11-C12 5°; C9-N11-C12-N13 53°; C9-N11-Si17-C18 -59°, 0.00
2: C1-O2-C3-N4 0°; N7-C8-C9-O10 111°; C8-C9-N11-C12 -4°; C9-N11-C12-N13 -54°; C9-N11-Si17-C18 -66°, 0.01
3: C1-O2-C3-N4 0°; N7-C8-C9-O10 110°; C8-C9-N11-C12 -3°; C9-N11-C12-N13 124°; C9-N11-Si17-C18 -65°, 0.22
4: C1-O2-C3-N4 1°; N7-C8-C9-O10 61°; C8-C9-N11-C12 0°; C9-N11-C12-N13 50°; C9-N11-Si17-C18 -174°, 2.12

COc1ncnnc1N(CC(C)(C)CC(C)(C)C)C(=O)[N+](=O)[O-]:

1: C1-O2-C3-N4 5°; N7-C8-N9-C10 43°; C8-N9-C10-C11 85°; N9-C10-C11-C12 -58°; C10-C11-C14-C15 -50°, 0.00
2: C1-O2-C3-N4 4°; N7-C8-N9-C10 43°; C8-N9-C10-C11 86°; N9-C10-C11-C12 -57°; C10-C11-C14-C15 -165°, 0.18
3: C1-O2-C3-N4 -2°; N7-C8-N9-C10 -117°; C8-N9-C10-C11 64°; N9-C10-C11-C12 171°; C10-C11-C14-C15 -171°, 1.02
4: C1-O2-C3-N4 -4°; N7-C8-N9-C10 -49°; C8-N9-C10-C11 -83°; N9-C10-C11-C12 -180°; C10-C11-C14-C15 163°, 1.78
5: C1-O2-C3-N4 -5°; N7-C8-N9-C10 -40°; C8-N9-C10-C11 109°; N9-C10-C11-C12 58°; C10-C11-C14-C15 50°, 2.39

COc1ncnnc1S(C)(=O)=O:

1: C1-O2-C3-N4 1°; N7-C8-S9-C10 0°, 0.00
2: C1-O2-C3-N4 -3°; N7-C8-S9-C10 -115°, 3.25

COc1ncns1:

1: C1-O2-C3-N4 0°, 0.00
2: C1-O2-C3-N4 179°, 2.52

COc1ncoc1C(=O)C[C@H]1CCC[C@H]1[C@H](C)c1ncccc1F:

1: C1-O2-C3-N4 -2°; O6-C7-C8-O9 -2°; C7-C8-C10-C11 -154°; C8-C10-C11-C12 -70°; C14-C15-C16-C17 -60°, 0.00
2: C1-O2-C3-N4 -2°; O6-C7-C8-O9 -1°; C7-C8-C10-C11 -106°; C8-C10-C11-C12 61°; C14-C15-C16-C17 -49°, 0.38
3: C1-O2-C3-N4 2°; O6-C7-C8-O9 180°; C7-C8-C10-C11 -170°; C8-C10-C11-C12 72°; C14-C15-C16-C17 -63°, 1.03
4: C1-O2-C3-N4 -2°; O6-C7-C8-O9 1°; C7-C8-C10-C11 77°; C8-C10-C11-C12 69°; C14-C15-C16-C17 57°, 1.88
5: C1-O2-C3-N4 1°; O6-C7-C8-O9 0°; C7-C8-C10-C11 -176°; C8-C10-C11-C12 69°; C14-C15-C16-C17 51°, 2.09

COc1ncoc1C(=O)C[C@H]1CCC[C@@H]1[C@H](C)c1ncccc1F:

1: C1-O2-C3-N4 5°; O6-C7-C8-O9 -2°; C7-C8-C10-C11 105°; C8-C10-C11-C12 178°; C14-C15-C16-C17 -64°, 0.00
2: C1-O2-C3-N4 -3°; O6-C7-C8-O9 -9°; C7-C8-C10-C11 -72°; C8-C10-C11-C12 -177°; C14-C15-C16-C17 66°, 0.67
3: C1-O2-C3-N4 0°; O6-C7-C8-O9 0°; C7-C8-C10-C11 -107°; C8-C10-C11-C12 65°; C14-C15-C16-C17 54°, 1.49
4: C1-O2-C3-N4 -1°; O6-C7-C8-O9 0°; C7-C8-C10-C11 -178°; C8-C10-C11-C12 -65°; C14-C15-C16-C17 -179°, 2.14
5: C1-O2-C3-N4 0°; O6-C7-C8-O9 -177°; C7-C8-C10-C11 76°; C8-C10-C11-C12 58°; C14-C15-C16-C17 -177°, 2.34